**Geometry, computed (isolated molecules, Å, at the energy minimum)**

COc1cccc(NC(=O)CO)c1, C9H11NO3:

24
C9H11NO3
H -3.22 -1.60 -1.88
N 0.79 -1.43 0.20
O 4.03 -1.25 1.79
H -0.85 3.03 1.04
H 3.24 -2.50 0.36
H 0.80 -2.43 0.09
H 0.23 1.19 0.30
H -1.39 4.33 -0.05
H -3.56 0.86 -1.69
H 3.79 -0.31 1.77
C -1.32 -1.58 -0.91
C 2.93 -1.91 1.23
H -0.04 3.27 -0.53
C -0.54 0.60 -0.18
C -0.36 -0.78 -0.29
H -1.17 -2.65 -0.99
H 2.48 -2.59 1.96
C -1.00 3.32 -0.00
O 2.07 0.29 1.01
O -1.97 2.49 -0.63
C 1.89 -0.90 0.80
C -1.70 1.17 -0.69
C -2.67 0.38 -1.31
C -2.47 -0.99 -1.41

Rotational constants (GHz): 1.434, 0.442, 0.339

COc1cccc(NC(=O)COC(C)=O)c1, C11H13NO4:

29
C11H13NO4
H -1.43 -0.14 0.89
H -0.94 2.00 1.44
O 0.64 -2.21 -0.25
C 1.00 2.88 1.17
C -4.49 -0.78 -1.45
C 2.31 2.69 0.75
H -5.10 0.07 -1.16
H 3.83 -0.17 -1.56
H 4.28 -0.70 0.07
O 3.98 1.34 -0.15
H 0.70 3.84 1.56
H -3.99 -0.58 -2.40
C 0.08 1.85 1.11
H 5.45 0.20 -0.92
C -1.68 -2.48 0.21
H 2.06 -0.57 -0.20
C 4.40 0.09 -0.67
H 3.04 3.49 0.79
C -3.47 -1.06 -0.39
N -0.51 -0.40 0.57
C 1.78 0.40 0.17
H -1.44 -3.50 -0.06
O -2.65 -2.04 -0.76
H -2.12 -2.43 1.20
C -0.38 -1.69 0.14
H -5.12 -1.66 -1.59
O -3.39 -0.48 0.67
C 0.47 0.61 0.61
C 2.69 1.45 0.25

Rotational constants (GHz): 1.026, 0.266, 0.226

COc1cccc(NC(=O)C[N+](=O)[O-])c1, C9H10N2O4:

25
C9H10N2O4
C 0.17 -1.80 1.06
H -1.42 2.86 2.41
C 0.06 -1.66 -1.71
C -0.28 1.85 0.89
O 0.23 1.54 3.85
H 0.31 -3.79 -1.70
O -0.39 2.27 -0.25
O 0.01 -1.69 -3.07
C -0.06 -0.49 -0.97
C 0.23 -2.90 -1.09
C -0.39 2.85 2.04
H 0.41 -3.91 0.78
C -0.01 -0.58 0.42
H -0.07 0.39 2.25
H -0.11 3.83 1.66
N -0.12 0.56 1.25
H -0.20 0.47 -1.43
H -1.08 0.03 -3.46
O 1.36 3.35 3.48
H -0.15 -0.68 -4.79
H 0.69 0.22 -3.51
C 0.28 -2.96 0.29
N 0.47 2.56 3.22
H 0.21 -1.85 2.14
C -0.14 -0.45 -3.74

Rotational constants (GHz): 1.239, 0.303, 0.251

CS(=O)(=O)CC(=O)Nc1cccc(C#N)c1, C10H10N2O3S:

26
C10H10N2O3S
N 3.53 -1.33 4.03
H -0.91 -2.41 -0.50
C 1.06 -2.98 2.19
O -2.15 0.53 -2.21
H -0.56 -0.37 -1.35
C 0.52 -1.02 0.28
S -1.74 1.91 -2.18
C 0.04 1.93 -2.05
H -1.93 2.00 0.16
H -1.88 3.63 -0.59
H -0.43 -4.14 1.19
H 2.02 0.16 1.27
C 2.73 -1.52 3.21
O 1.40 1.75 -0.11
O -2.10 2.79 -3.25
H 0.37 2.96 -2.02
C 0.11 -3.21 1.21
H -3.36 2.63 -0.70
H 0.37 1.47 -2.99
C 1.49 -0.78 1.25
C -2.27 2.62 -0.66
N 0.19 -0.10 -0.73
C -0.16 -2.24 0.26
C 1.74 -1.77 2.20
H 1.28 -3.73 2.94
C 0.62 1.19 -0.85

Rotational constants (GHz): 1.169, 0.223, 0.199

CS(=O)(=O)CC(=O)Nc1cccc(C(=O)O)c1, C10H11NO5S:

28
C10H11NO5S
C 0.52 -0.06 -0.77
C 1.23 1.23 2.72
H 2.29 -1.24 -0.57
O -2.68 0.90 -3.34
H 0.15 -1.69 -4.26
O -0.39 1.89 4.65
N 0.58 0.59 0.48
C -0.55 0.28 -1.59
H 1.92 0.91 3.50
H 0.02 -0.88 4.40
C 1.47 -0.98 -1.20
C 1.32 -1.56 -2.46
H 1.40 2.29 2.50
C -0.72 -0.51 3.69
H -2.67 -0.21 -5.31
C -0.68 -0.31 -2.85
C 1.45 0.36 1.50
H 2.06 -2.28 -2.79
H -0.19 1.21 0.70
H -1.30 1.00 -1.28
H -1.72 -0.57 4.12
H -0.67 -1.05 2.75
C 0.26 -1.24 -3.29
O -1.31 1.64 2.36
O -1.89 -0.54 -4.86
S -0.42 1.20 3.40
C -1.85 0.09 -3.67
O 2.36 -0.45 1.48

Rotational constants (GHz): 0.852, 0.200, 0.170

CS(=O)(=O)CC(=O)Nc1cccc(F)c1, C9H10FNO3S:

25
C9H10FNO3S
H 1.17 -0.40 2.28
C -0.09 0.63 -1.17
H -0.48 3.89 -2.00
C 1.24 1.21 -3.05
H -0.46 -3.17 1.40
O 0.66 -2.14 -0.56
H 1.20 -0.76 -2.20
C -0.93 -2.21 1.21
C 0.80 2.51 -3.03
C 0.83 0.24 -2.14
O -1.50 -2.15 3.75
H -1.27 2.23 -0.35
H 1.25 -1.95 3.18
F 2.13 0.84 -3.99
C -0.19 -1.53 0.05
C -0.11 2.87 -2.04
O -1.59 -0.03 2.47
H -1.23 0.14 0.47
C -0.56 1.94 -1.12
H -1.98 -2.35 0.97
S -0.96 -1.30 2.74
H 1.16 3.22 -3.76
N -0.59 -0.26 -0.20
H 0.76 -0.45 4.02
C 0.74 -1.00 3.08

Rotational constants (GHz): 1.331, 0.254, 0.229